# Reaction enthalpies from bond strengths (computed, isolated molecules, 298.15 K, bond dissociation enthalpies in kcal/mol, from a machine-learned potential, ±0.6 kcal/mol)

OB(O)N=CC=Cc1ccc(C(F)(F)F)cc1 + hydrogen, [H][H] -> fluoroform, FC(F)F + OB(O)N=CC=Cc1ccccc1; broken C-C in OB(O)N=CC=Cc1ccc(C(F)(F)F)cc1 110.4, H-H in hydrogen, [H][H] 104.1; formed C-H in fluoroform, FC(F)F 106.6, C-H in OB(O)N=CC=Cc1ccccc1 113.0; ΔH 214.5 - 219.6 = -5.1 kcal/mol

N#Cc1ccc(C=CCCl)cc1 + chlorine, ClCl -> N#Cc1ccc(C=CCCl)c(Cl)c1 + hydrogen chloride, Cl; broken C-H in N#Cc1ccc(C=CCCl)cc1 112.8, Cl-Cl in chlorine, ClCl 57.8; formed C-Cl in N#Cc1ccc(C=CCCl)c(Cl)c1 95.3, H-Cl in hydrogen chloride, Cl 103.0; ΔH 170.6 - 198.3 = -27.7 kcal/mol

CCC(CCSC)CS(C)(=O)=O + ammonia, N -> CS(=O)(=O)CN + CCCCCSC; broken C-C in CCC(CCSC)CS(C)(=O)=O 92.7, N-H in ammonia, N 107.2; formed C-N in CS(=O)(=O)CN 90.0, C-H in CCCCCSC 98.9; ΔH 199.9 - 188.9 = 11.0 kcal/mol